## Enthalpies of isomers, calculated (gas phase, 298.15 K, machine-learned potential, ±1 kJ/mol)

### C7H10F3O2P

isomer: relative enthalpy (kJ/mol)
CP(C)[C@@H]1C(=O)OC[C@H]1C(F)(F)F: 0.0
CP(C)[C@@H]1C(=O)OC[C@@H]1C(F)(F)F: 11.9

### C14H24N2O

CC(C)[C@@H]1CC[C@@H](C)CC[C@]1(C)C(=O)NC#N: 7.7
CC(C)[C@@H]1CC[C@H](C)CC[C@@]1(C)C(=O)NC#N: 7.0
CC(C)[C@@H]1CC[C@@H](C)CC[C@@]1(C)C(=O)NC#N: 0.0
CC(C)[C@@H]1CC[C@H](C)CC[C@]1(C)C(=O)NC#N: 15.1